## Computed bond lengths and angles (isolated molecules, atoms numbered as in the SMILES, hydrogens last)

### FC(F)(F)O[C@H]1C[C@H]2C[C@H]2N1

| bond | length (Å) |
| --- | --- |
| F1-C2 | 1.335 |
| C2-F3 | 1.322 |
| C2-F4 | 1.345 |
| C2-O5 | 1.335 |
| O5-C6 | 1.455 |
| C6-C7 | 1.538 |
| C7-C8 | 1.510 |
| C8-C9 | 1.511 |
| C9-C10 | 1.495 |
| C10-N11 | 1.450 |
| N11-C6 | 1.437 |
| C10-C8 | 1.506 |
| C6-H12 | 1.087 |
| C7-H13 | 1.087 |
| C7-H14 | 1.090 |
| C8-H15 | 1.079 |
| C9-H16 | 1.080 |
| C9-H17 | 1.079 |
| C10-H18 | 1.078 |
| N11-H19 | 1.008 |

| angle | value (degrees) |
| --- | --- |
| F1-C2-F3 | 108.4 |
| F1-C2-F4 | 106.1 |
| F1-C2-O5 | 113.7 |
| F3-C2-F4 | 107.8 |
| F3-C2-O5 | 108.5 |
| F4-C2-O5 | 112.1 |
| C2-O5-C6 | 115.5 |
| O5-C6-C7 | 106.6 |
| O5-C6-N11 | 110.4 |
| C7-C6-N11 | 108.1 |
| C6-C7-C8 | 104.9 |
| C7-C8-C9 | 116.6 |
| C7-C8-C10 | 106.0 |
| C9-C8-C10 | 59.4 |

### FC(F)(F)O[C@H]1C[C@H]2C[C@H]3CCC[C@H]3S[C@H]2CN1

| bond | length (Å) |
| --- | --- |
| F1-C2 | 1.342 |
| C2-F3 | 1.323 |
| C2-F4 | 1.347 |
| C2-O5 | 1.327 |
| O5-C6 | 1.486 |
| C6-C7 | 1.513 |
| C7-C8 | 1.533 |
| C8-C9 | 1.528 |
| C9-C10 | 1.527 |
| C10-C11 | 1.547 |
| C11-C12 | 1.532 |
| C12-C13 | 1.526 |
| C13-C14 | 1.532 |
| C14-S15 | 1.818 |
| S15-C16 | 1.823 |
| C16-C17 | 1.525 |
| C17-N18 | 1.460 |
| N18-C6 | 1.415 |
| C16-C8 | 1.534 |
| C14-C10 | 1.551 |
| C6-H19 | 1.088 |
| C7-H20 | 1.091 |
| C7-H21 | 1.090 |
| C8-H22 | 1.094 |
| C9-H23 | 1.091 |
| C9-H24 | 1.091 |
| C10-H25 | 1.094 |
| C11-H26 | 1.090 |
| C11-H27 | 1.091 |
| C12-H28 | 1.090 |
| C12-H29 | 1.089 |
| C13-H30 | 1.093 |
| C13-H31 | 1.090 |
| C14-H32 | 1.088 |
| C16-H33 | 1.091 |
| C17-H34 | 1.089 |
| C17-H35 | 1.094 |
| N18-H36 | 1.009 |

| angle | value (degrees) |
| --- | --- |
| F1-C2-F3 | 107.9 |
| F1-C2-F4 | 105.8 |
| F1-C2-O5 | 112.9 |
| F3-C2-F4 | 107.9 |
| F3-C2-O5 | 109.2 |
| F4-C2-O5 | 113.0 |
| C2-O5-C6 | 115.4 |
| O5-C6-C7 | 105.8 |
| O5-C6-N18 | 113.0 |
| C7-C6-N18 | 110.8 |
| C6-C7-C8 | 114.2 |
| C7-C8-C9 | 115.2 |
| C7-C8-C16 | 109.5 |
| C9-C8-C16 | 110.7 |

### FC(F)(F)O[C@H]1C[C@H]2C[C@@H]3CCC[C@@H]3S[C@H]2CN1

| bond | length (Å) |
| --- | --- |
| F1-C2 | 1.339 |
| C2-F3 | 1.346 |
| C2-F4 | 1.323 |
| C2-O5 | 1.331 |
| O5-C6 | 1.465 |
| C6-C7 | 1.516 |
| C7-C8 | 1.524 |
| C8-C9 | 1.529 |
| C9-C10 | 1.523 |
| C10-C11 | 1.533 |
| C11-C12 | 1.526 |
| C12-C13 | 1.528 |
| C13-C14 | 1.540 |
| C14-S15 | 1.812 |
| S15-C16 | 1.808 |
| C16-C17 | 1.536 |
| C17-N18 | 1.450 |
| N18-C6 | 1.423 |
| C16-C8 | 1.548 |
| C14-C10 | 1.561 |
| C6-H19 | 1.089 |
| C7-H20 | 1.092 |
| C7-H21 | 1.090 |
| C8-H22 | 1.095 |
| C9-H23 | 1.092 |
| C9-H24 | 1.093 |
| C10-H25 | 1.093 |
| C11-H26 | 1.093 |
| C11-H27 | 1.090 |
| C12-H28 | 1.089 |
| C12-H29 | 1.092 |
| C13-H30 | 1.092 |
| C13-H31 | 1.088 |
| C14-H32 | 1.089 |
| C16-H33 | 1.093 |
| C17-H34 | 1.092 |
| C17-H35 | 1.088 |
| N18-H36 | 1.005 |

| angle | value (degrees) |
| --- | --- |
| F1-C2-F3 | 105.8 |
| F1-C2-F4 | 108.2 |
| F1-C2-O5 | 113.6 |
| F3-C2-F4 | 107.7 |
| F3-C2-O5 | 112.3 |
| F4-C2-O5 | 108.8 |
| C2-O5-C6 | 115.6 |
| O5-C6-C7 | 105.0 |
| O5-C6-N18 | 111.2 |
| C7-C6-N18 | 112.7 |
| C6-C7-C8 | 109.9 |
| C7-C8-C9 | 110.5 |
| C7-C8-C16 | 109.8 |
| C9-C8-C16 | 113.5 |

### FC(F)(F)O[C@H]1C[C@@H]2C[C@H]3CCC[C@H]3S[C@@H]2CN1

| bond | length (Å) |
| --- | --- |
| F1-C2 | 1.344 |
| C2-F3 | 1.324 |
| C2-F4 | 1.344 |
| C2-O5 | 1.328 |
| O5-C6 | 1.494 |
| C6-C7 | 1.512 |
| C7-C8 | 1.537 |
| C8-C9 | 1.531 |
| C9-C10 | 1.523 |
| C10-C11 | 1.546 |
| C11-C12 | 1.529 |
| C12-C13 | 1.526 |
| C13-C14 | 1.529 |
| C14-S15 | 1.812 |
| S15-C16 | 1.810 |
| C16-C17 | 1.527 |
| C17-N18 | 1.465 |
| N18-C6 | 1.412 |
| C16-C8 | 1.550 |
| C14-C10 | 1.556 |
| C6-H19 | 1.088 |
| C7-H20 | 1.092 |
| C7-H21 | 1.089 |
| C8-H22 | 1.090 |
| C9-H23 | 1.094 |
| C9-H24 | 1.092 |
| C10-H25 | 1.092 |
| C11-H26 | 1.089 |
| C11-H27 | 1.093 |
| C12-H28 | 1.092 |
| C12-H29 | 1.089 |
| C13-H30 | 1.093 |
| C13-H31 | 1.089 |
| C14-H32 | 1.091 |
| C16-H33 | 1.090 |
| C17-H34 | 1.088 |
| C17-H35 | 1.092 |
| N18-H36 | 1.007 |

| angle | value (degrees) |
| --- | --- |
| F1-C2-F3 | 107.8 |
| F1-C2-F4 | 105.9 |
| F1-C2-O5 | 112.8 |
| F3-C2-F4 | 108.0 |
| F3-C2-O5 | 109.1 |
| F4-C2-O5 | 112.9 |
| C2-O5-C6 | 115.4 |
| O5-C6-C7 | 107.2 |
| O5-C6-N18 | 110.0 |
| C7-C6-N18 | 110.1 |
| C6-C7-C8 | 111.3 |
| C7-C8-C9 | 110.8 |
| C7-C8-C16 | 110.2 |
| C9-C8-C16 | 113.6 |

### FC(F)(F)O[C@H]1C[C@@H]2CC[C@@H]2C1

| bond | length (Å) |
| --- | --- |
| F1-C2 | 1.321 |
| C2-F3 | 1.341 |
| C2-F4 | 1.341 |
| C2-O5 | 1.333 |
| O5-C6 | 1.443 |
| C6-C7 | 1.521 |
| C7-C8 | 1.524 |
| C8-C9 | 1.549 |
| C9-C10 | 1.548 |
| C10-C11 | 1.549 |
| C11-C12 | 1.524 |
| C12-C6 | 1.525 |
| C11-C8 | 1.568 |
| C6-H13 | 1.091 |
| C7-H14 | 1.092 |
| C7-H15 | 1.089 |
| C8-H16 | 1.087 |
| C9-H17 | 1.090 |
| C9-H18 | 1.087 |
| C10-H19 | 1.090 |
| C10-H20 | 1.087 |
| C11-H21 | 1.087 |
| C12-H22 | 1.089 |
| C12-H23 | 1.092 |

| angle | value (degrees) |
| --- | --- |
| F1-C2-F3 | 108.0 |
| F1-C2-F4 | 108.2 |
| F1-C2-O5 | 108.6 |
| F3-C2-F4 | 106.1 |
| F3-C2-O5 | 112.7 |
| F4-C2-O5 | 112.9 |
| C2-O5-C6 | 115.6 |
| O5-C6-C7 | 109.1 |
| O5-C6-C12 | 113.2 |
| C7-C6-C12 | 104.0 |
| C6-C7-C8 | 103.7 |
| C7-C8-C9 | 115.3 |
| C7-C8-C11 | 105.7 |
| C9-C8-C11 | 89.6 |

### FC(F)(F)O[C@@H]1C[C@@H]2CC[C@@H]2C1

| bond | length (Å) |
| --- | --- |
| F1-C2 | 1.341 |
| C2-F3 | 1.342 |
| C2-F4 | 1.323 |
| C2-O5 | 1.331 |
| O5-C6 | 1.456 |
| C6-C7 | 1.523 |
| C7-C8 | 1.528 |
| C8-C9 | 1.549 |
| C9-C10 | 1.548 |
| C10-C11 | 1.550 |
| C11-C12 | 1.528 |
| C12-C6 | 1.526 |
| C11-C8 | 1.563 |
| C6-H13 | 1.088 |
| C7-H14 | 1.091 |
| C7-H15 | 1.089 |
| C8-H16 | 1.088 |
| C9-H17 | 1.088 |
| C9-H18 | 1.088 |
| C10-H19 | 1.088 |
| C10-H20 | 1.088 |
| C11-H21 | 1.088 |
| C12-H22 | 1.088 |
| C12-H23 | 1.092 |

| angle | value (degrees) |
| --- | --- |
| F1-C2-F3 | 106.1 |
| F1-C2-F4 | 108.0 |
| F1-C2-O5 | 112.8 |
| F3-C2-F4 | 108.1 |
| F3-C2-O5 | 113.2 |
| F4-C2-O5 | 108.6 |
| C2-O5-C6 | 115.7 |
| O5-C6-C7 | 107.3 |
| O5-C6-C12 | 110.6 |
| C7-C6-C12 | 104.4 |
| C6-C7-C8 | 105.7 |
| C7-C8-C9 | 116.6 |
| C7-C8-C11 | 106.0 |
| C9-C8-C11 | 89.7 |